# Conformers, computed (gas phase, atoms numbered as in the SMILES, hydrogens last, ±0.1 kcal/mol)

## C[Si](C)(c1ncns1)[C@@](N)(CN)C(=O)[C@H]1CCC[C@@H]2CC[C@@H]2C1

| conformer | shape | relative energy (kcal/mol) |
| --- | --- | --- |
| 1 | C1-Si2-C4-N5 168°; C1-Si2-C9-N10 62°; Si2-C9-N10-H31 32°; Si2-C9-C11-N12 -176°; C9-C11-N12-H35 -73° | 0.00 |
| 2 | C1-Si2-C4-N5 172°; C1-Si2-C9-N10 62°; Si2-C9-N10-H31 107°; Si2-C9-C11-N12 -172°; C9-C11-N12-H35 -63°; hydrogen bond N10-H···O14 2.09 Å | 0.00 |
| 3 | C1-Si2-C4-N5 126°; C1-Si2-C9-N10 -29°; Si2-C9-N10-H31 -14°; Si2-C9-C11-N12 -53°; C9-C11-N12-H35 -62°; hydrogen bond N10-H···O14 2.10 Å | 0.09 |
| 4 | C1-Si2-C4-N5 162°; C1-Si2-C9-N10 -162°; Si2-C9-N10-H31 76°; Si2-C9-C11-N12 -64°; C9-C11-N12-H35 -155° | 0.80 |
| 5 | C1-Si2-C4-N5 -122°; C1-Si2-C9-N10 -56°; Si2-C9-N10-H31 132°; Si2-C9-C11-N12 -162°; C9-C11-N12-H35 175°; hydrogen bond N10-H···N12 2.30 Å; hydrogen bond N10-H···O14 2.09 Å | 1.31 |

## C[Si](C)(c1ncns1)[C@@](N)(CN)C(=O)[C@H]1CCC[C@@H]2CC[C@H]2C1

| conformer | shape | relative energy (kcal/mol) |
| --- | --- | --- |
| 1 | C1-Si2-C4-N5 177°; C1-Si2-C9-N10 60°; Si2-C9-N10-H31 146°; Si2-C9-C11-N12 -163°; C9-C11-N12-H35 -72°; hydrogen bond N10-H···N12 2.25 Å; hydrogen bond N10-H···O14 2.17 Å | 0.00 |
| 2 | C1-Si2-C4-N5 62°; C1-Si2-C9-N10 -37°; Si2-C9-N10-H31 63°; Si2-C9-C11-N12 -53°; C9-C11-N12-H35 162° | 1.52 |
| 3 | C1-Si2-C4-N5 21°; C1-Si2-C9-N10 -172°; Si2-C9-N10-H31 -132°; Si2-C9-C11-N12 -67°; C9-C11-N12-H35 -163° | 1.99 |
| 4 | C1-Si2-C4-N5 174°; C1-Si2-C9-N10 60°; Si2-C9-N10-H31 -96°; Si2-C9-C11-N12 -170°; C9-C11-N12-H35 47°; hydrogen bond N10-H···O14 2.09 Å | 2.13 |
| 5 | C1-Si2-C4-N5 67°; C1-Si2-C9-N10 -63°; Si2-C9-N10-H31 -180°; Si2-C9-C11-N12 45°; C9-C11-N12-H35 -176°; hydrogen bond N10-H···N5 2.21 Å; hydrogen bond N12-H···O14 2.17 Å | 2.84 |

## CC(C)(CS(N)(=O)=O)c1cccc2c1oc1ccccc12

| conformer | shape | relative energy (kcal/mol) |
| --- | --- | --- |
| 1 | C1-C2-C4-S5 -173°; C2-C4-S5-N6 72°; C4-S5-N6-H30 -68°; C1-C2-C9-C10 -123° | 0.00 |
| 2 | C1-C2-C4-S5 -63°; C2-C4-S5-N6 -176°; C4-S5-N6-H30 -121°; C1-C2-C9-C10 -2° | 1.59 |
| 3 | C1-C2-C4-S5 57°; C2-C4-S5-N6 177°; C4-S5-N6-H30 120°; C1-C2-C9-C10 2° | 2.03 |
| 4 | C1-C2-C4-S5 174°; C2-C4-S5-N6 -81°; C4-S5-N6-H30 121°; C1-C2-C9-C10 -115° | 2.65 |

## OB(O)O[C@@H](c1nn[nH]n1)[C@@H](O)c1ccccc1

| conformer | shape | relative energy (kcal/mol) |
| --- | --- | --- |
| 1 | H19-O1-B2-O3 170°; O1-B2-O3-H20 179°; O1-B2-O4-C5 -7°; B2-O4-C5-C6 73°; O4-C5-C6-N7 78°; hydrogen bond O1-H···N10 2.20 Å; hydrogen bond O12-H···O4 2.20 Å | 0.00 |
| 2 | H19-O1-B2-O3 -175°; O1-B2-O3-H20 -158°; O1-B2-O4-C5 -162°; B2-O4-C5-C6 147°; O4-C5-C6-N7 69°; hydrogen bond O3-H···O12 1.92 Å | 0.20 |
| 3 | H19-O1-B2-O3 0°; O1-B2-O3-H20 -1°; O1-B2-O4-C5 -1°; B2-O4-C5-C6 71°; O4-C5-C6-N7 -131°; hydrogen bond O12-H···O4 2.20 Å | 2.67 |
| 4 | H19-O1-B2-O3 -173°; O1-B2-O3-H20 -161°; O1-B2-O4-C5 -166°; B2-O4-C5-C6 136°; O4-C5-C6-N7 28°; hydrogen bond O12-H···O4 2.24 Å | 2.82 |
| 5 | H19-O1-B2-O3 3°; O1-B2-O3-H20 4°; O1-B2-O4-C5 -4°; B2-O4-C5-C6 148°; O4-C5-C6-N7 -104°; hydrogen bond O12-H···O1 2.26 Å | 4.54 |

## OB(O)O[C@@H](c1nn[nH]n1)[C@H](O)c1ccccc1

| conformer | shape | relative energy (kcal/mol) |
| --- | --- | --- |
| 1 | H19-O1-B2-O3 3°; O1-B2-O3-H20 -176°; O1-B2-O4-C5 9°; B2-O4-C5-C6 81°; O4-C5-C6-N7 -11° | 0.00 |
| 2 | H19-O1-B2-O3 -2°; O1-B2-O3-H20 173°; O1-B2-O4-C5 176°; B2-O4-C5-C6 69°; O4-C5-C6-N7 64°; hydrogen bond O12-H···O4 2.23 Å | 0.98 |
| 3 | H19-O1-B2-O3 -175°; O1-B2-O3-H20 -167°; O1-B2-O4-C5 -164°; B2-O4-C5-C6 -69°; O4-C5-C6-N7 77°; hydrogen bond O3-H···N7 1.96 Å | 1.16 |
| 4 | H19-O1-B2-O3 4°; O1-B2-O3-H20 -2°; O1-B2-O4-C5 6°; B2-O4-C5-C6 69°; O4-C5-C6-N7 5°; hydrogen bond O12-H···O4 2.22 Å | 3.18 |
| 5 | H19-O1-B2-O3 4°; O1-B2-O3-H20 11°; O1-B2-O4-C5 -159°; B2-O4-C5-C6 -45°; O4-C5-C6-N7 110° | 9.44 |

## C=C[C@@H](O)/C=C/C#CC

| conformer | shape | relative energy (kcal/mol) |
| --- | --- | --- |
| 1 | C1-C2-C3-O4 122°; C2-C3-O4-H14 -52°; C2-C3-C5-C6 -118° | 0.00 |
| 2 | C1-C2-C3-O4 -5°; C2-C3-O4-H14 173°; C2-C3-C5-C6 119° | 0.07 |
| 3 | C1-C2-C3-O4 124°; C2-C3-O4-H14 169°; C2-C3-C5-C6 123° | 0.57 |
| 4 | C1-C2-C3-O4 6°; C2-C3-O4-H14 59°; C2-C3-C5-C6 -133° | 0.63 |
| 5 | C1-C2-C3-O4 -114°; C2-C3-O4-H14 50°; C2-C3-C5-C6 -126° | 0.63 |